Calculated proton affinities (isolated molecules, 298.15 K, machine-learned potential, ±2 kJ/mol)

c1ccc(Oc2ccc(C3CC3)cc2)cc1:

ion formed	atom	proton affinity (kJ/mol)
c1ccc([OH+]c2ccc(C3CC3)cc2)cc1	O	793.9

Brc1ccc(-c2ccncc2)o1:

ion formed	atom	proton affinity (kJ/mol)
Brc1ccc(-c2cc[nH+]cc2)o1	N	956.9